## Geometry, calculated (gas phase, Å, at the energy minimum)

27
C11H9F3O4
O -0.3519 2.0930 2.7611
H 0.3361 -3.0163 -3.5096
H -0.5728 0.0451 4.3639
O 0.9659 -0.9062 -2.2422
C 0.8336 2.4477 0.2067
C 0.3312 0.1162 -0.2038
C 0.5661 -2.1836 -4.1693
C 0.8903 0.2412 -1.4622
H 1.6155 -2.2612 -4.4485
C 1.3888 2.5487 -1.0620
O -0.2702 0.0558 -3.8728
H -2.1497 0.5164 3.6998
F -0.7997 -2.4645 3.6404
O -0.7347 -0.0669 2.2979
C -1.3082 -0.1639 3.5900
H -0.0535 -2.2155 -5.0579
C 0.3073 1.2314 0.6334
C 0.3452 -0.8843 -3.4597
C 1.4220 1.4443 -1.9049
F -2.3535 -1.7303 4.9451
F -2.7081 -1.8977 2.8232
C -1.7943 -1.5830 3.7405
H 1.7972 3.4898 -1.3996
H -0.0734 -0.8316 0.1160
H 1.8475 1.5121 -2.8946
H 0.8009 3.2951 0.8752
C -0.2776 1.1684 1.9936
SMILES: CC(=O)Oc1cccc(C(=O)OCC(F)(F)F)c1

28
C8H15NO3S
C 1.1520 -1.3658 0.1948
H -2.0213 1.2495 -1.4597
C -0.2312 -1.0655 -0.3435
H 1.4109 -0.0001 1.8743
S -0.1426 1.7807 0.2398
H 0.8112 -0.1761 -2.6620
N -1.6013 0.3301 -1.4460
C -0.2646 0.3424 -0.9003
H 1.4298 1.3100 -1.9363
C 1.4261 -1.0649 1.6612
H 2.4167 -1.4342 1.9259
H -0.7765 0.5634 2.1743
H -2.1757 1.3184 1.3556
C 1.9982 -0.5170 -0.8232
H 2.6239 -1.1565 -1.4425
H 0.7016 -1.5732 2.2982
H -2.7023 -1.4679 -1.2634
H -0.3143 -1.6746 -1.2578
O -0.7834 2.8520 -0.4802
O -1.4548 -1.1858 0.3507
H -3.2065 -0.2077 -0.1057
H 2.6496 0.1531 -0.2684
H -1.0349 2.3360 2.2759
C -1.1422 1.4447 1.6602
O 1.2114 1.9652 0.6833
C -2.3581 -0.6538 -0.6230
H 1.3503 -2.4257 0.0365
C 1.0283 0.3233 -1.7188
SMILES: C[C@@H]1CC[C@@]2(S(C)(=O)=O)NCO[C@H]12

28
C8H15NO3S
O 0.2912 1.2386 1.3141
O 1.2461 -2.7745 0.9080
H -2.3578 -1.2521 -0.1876
C -0.4797 0.6973 0.2619
H -0.5953 2.3410 -2.8005
H -1.0505 0.9820 2.8561
C -0.2579 0.9201 -1.2113
H -2.1145 0.1491 -2.0649
O 1.4101 -1.6916 -1.3176
H 0.6063 0.3981 3.1653
S 1.2357 -1.5785 0.1042
H 3.4352 -1.0855 0.4894
C -0.1878 0.4723 2.4236
H 0.7809 0.7254 -1.4786
H -0.1260 -1.6280 2.3347
C 2.5250 -0.5323 0.7145
H -0.0402 3.0707 -1.2939
H -1.7061 2.5027 -1.4399
N -0.6120 -0.8541 1.9022
H -1.5379 0.9416 0.4569
H 2.4176 -0.3972 1.7854
C -1.1494 -0.2483 -1.7497
H -1.1533 -2.3101 -0.9256
H 2.5070 0.4207 0.1979
H -0.6770 -0.7102 -2.6115
C -1.3506 -1.2925 -0.5990
C -0.3873 -0.7939 0.4808
C -0.6719 2.2893 -1.7151
SMILES: C[C@@H]1CC[C@]2(S(C)(=O)=O)NCO[C@@H]12

28
C8H15NO3S
H -1.7019 0.6684 -1.8832
H -3.0690 -0.7425 -0.0102
C -1.4998 0.5518 -0.8197
C -1.2429 -2.2096 1.7834
H 2.6104 1.5021 0.6979
O 0.0290 2.4377 1.2529
H -0.6234 -2.2181 2.6798
H 0.2272 -0.2862 -2.3850
H -2.2686 -2.4241 2.0818
C -1.9975 -0.7550 -0.2014
H -1.9598 1.3975 -0.3073
C 1.6177 -1.0201 -1.0912
C -1.1676 -0.8693 1.0773
H 1.8397 -1.7825 -1.8321
H -0.9001 -3.0070 1.1269
H 0.8684 -0.1168 1.4080
N 0.8290 0.0606 -1.6510
C 2.2643 2.1926 -0.0661
H 2.6224 1.9225 -1.0544
S 0.4986 2.2187 -0.0889
H -1.4818 -0.0717 1.7571
C 0.0136 0.5443 -0.5456
H 2.5506 -0.6212 -0.6808
O 0.8494 -1.5918 -0.0500
H -1.7795 -1.6042 -0.8526
O 0.0858 3.1051 -1.1372
C 0.2294 -0.4901 0.6036
H 2.5567 3.2090 0.1880
SMILES: C[C@@H]1CC[C@]2(S(C)(=O)=O)NCO[C@H]12